**Heats of reaction, calculated (gas phase, 298.15 K, from a machine-learned potential, ±0.04 eV)**

| reaction | type | heat of reaction (eV) | Gibbs energy of reaction (eV) |
| --- | --- | --- | --- |
| CC(C)c1cccc2cc(C(C)(C)C)[nH]c12 + O[N+](=O)[O-] (nitric acid) → CC(C)c1cccc2c([N+](=O)[O-])c(C(C)(C)C)[nH]c12 + O (water) | nitration of the aromatic ring with nitric acid | -1.264 | -1.163 |
| CC(C)c1cccc2cc(C(F)(F)F)[nH]c12 + O[N+](=O)[O-] (nitric acid) → CC(C)c1c([N+](=O)[O-])ccc2cc(C(F)(F)F)[nH]c12 + O (water) | nitration of the aromatic ring with nitric acid | -1.177 | -1.107 |
| CC(C)c1cccc2cc(C=O)[nH]c12 + O (water) → CC(C)c1cccc2cc(C(O)O)[nH]c12 | hydration of the carbonyl group | -0.069 | 0.419 |
| CC(C)c1cccc2cc(S(C)(=O)=O)[nH]c12 + ClCl (chlorine) → CC(C)c1ccc(Cl)c2cc(S(C)(=O)=O)[nH]c12 + Cl (hydrogen chloride) | chlorination of the aromatic ring | -1.288 | -1.266 |
| CCc1cc2cccc(-c3ccccc3)c2[nH]1 + C (methane) → CC (ethane) + Cc1cc2cccc(-c3ccccc3)c2[nH]1 | exchange of groups with methane | 0.107 | 0.061 |
| CCc1cc2cccc(C(=O)O)c2[nH]1 + ClCl (chlorine) → O=C(O)c1cccc2cc(CCCl)[nH]c12 + Cl (hydrogen chloride) | chlorination of a saturated carbon | -1.229 | -1.186 |
| CCc1cc2cccc(C(C)=O)c2[nH]1 + ClCl (chlorine) → CC(=O)c1cccc2cc(CCCl)[nH]c12 + Cl (hydrogen chloride) | chlorination of a saturated carbon | -1.220 | -1.182 |
| CCc1cc2cccc(C(C)C)c2[nH]1 + ClCl (chlorine) → CC(C)c1cccc2cc(CCCl)[nH]c12 + Cl (hydrogen chloride) | chlorination of a saturated carbon | -1.270 | -1.226 |
| CCc1cc2cccc(C(N)=O)c2[nH]1 + ClCl (chlorine) → NC(=O)c1cccc2cc(CCCl)[nH]c12 + Cl (hydrogen chloride) | chlorination of a saturated carbon | -1.224 | -1.211 |
| CCc1cc2cccc(C)c2[nH]1 + ClCl (chlorine) → CCc1cc2cc(Cl)cc(C)c2[nH]1 + Cl (hydrogen chloride) | chlorination of the aromatic ring | -1.300 | -1.277 |
| CCc1cc2cccc(C=O)c2[nH]1 + OO (hydrogen peroxide) → CCc1cc2cccc(C(=O)O)c2[nH]1 + O (water) | oxidation of the C(=O)-H group with hydrogen peroxide | -3.751 | -3.693 |
| CCc1cc2cccc(Cl)c2[nH]1 + C (methane) → CC (ethane) + Cc1cc2cccc(Cl)c2[nH]1 | exchange of groups with methane | 0.101 | 0.061 |